Calculated conformers (isolated molecules, atoms numbered as in the SMILES, hydrogens last, ±0.004 eV)

**N#CC[C@H]1C=C1c1ccc([N+](=O)[O-])cc1**

conformer: shape | energy above the lowest (eV)
1: C2-C3-C4-C5 -145°; C5-C6-C7-C8 -2°; C9-C10-N11-O12 -179° | 0.000
2: C2-C3-C4-C5 -32°; C5-C6-C7-C8 4°; C9-C10-N11-O12 180° | 0.047
3: C2-C3-C4-C5 84°; C5-C6-C7-C8 2°; C9-C10-N11-O12 0° | 0.052

**N#CC[C@H]1C=C1c1ccccc1**

1: C2-C3-C4-C5 -148°; C5-C6-C7-C8 177° | 0.000
2: C2-C3-C4-C5 86°; C5-C6-C7-C8 -179° | 0.040

**N#Cc1ccc(C2=C[C@H]2C(N)=O)cc1**

1: C5-C6-C7-C8 -179°; C8-C9-C10-N11 27°; C9-C10-N11-H19 -4° | 0.000
2: C5-C6-C7-C8 6°; C8-C9-C10-N11 -152°; C9-C10-N11-H19 174° | 0.007